## Conformers of C=CO[C@H](/C=C\c1cccs1)C(=O)OC (computed, isolated molecules, atoms numbered as in the SMILES, hydrogens last, ±0.1 kcal/mol)

conformer,shape,energy above the lowest (kcal/mol)
1,C1-C2-O3-C4 1°; C2-O3-C4-C5 -78°; O3-C4-C5-C6 138°; C5-C6-C7-C8 36°; O3-C4-C12-O13 -142°,0.00
2,C1-C2-O3-C4 1°; C2-O3-C4-C5 -173°; O3-C4-C5-C6 142°; C5-C6-C7-C8 -164°; O3-C4-C12-O13 -144°,0.40
3,C1-C2-O3-C4 1°; C2-O3-C4-C5 -172°; O3-C4-C5-C6 137°; C5-C6-C7-C8 -167°; O3-C4-C12-O13 32°,0.47
4,C1-C2-O3-C4 -163°; C2-O3-C4-C5 -172°; O3-C4-C5-C6 138°; C5-C6-C7-C8 34°; O3-C4-C12-O13 -143°,1.63